**Bonds broken and formed, calculated (gas phase, 298.15 K, bond dissociation enthalpies in kJ/mol, ±2 kJ/mol)**

COP(=O)(OC)OC1CCCC1CO + [H][H] -> O + COP(=O)(OC)OC1CCCC1C
Broken: O-C in COP(=O)(OC)OC1CCCC1CO 416.3, H-H in [H][H] 435.4
Formed: O-H in O 496.4, C-H in COP(=O)(OC)OC1CCCC1C 426.2
ΔH = 851.7 - 922.6 = -70.9 kJ/mol